Geometry, computed (isolated molecules, Å, at the energy minimum)

27
C9H16ClN
H -3.3481 -0.8407 0.0683
C 1.1251 1.7504 -0.9923
H 2.1074 0.4423 1.3930
H 0.6914 -1.8250 0.4308
C -2.3364 -0.4422 0.1530
H 2.7739 -0.8850 0.4660
H 1.3406 2.5120 -1.7343
C -1.4998 -0.9106 -1.0324
H 0.5094 -0.9733 -1.7287
H -1.9398 -0.5883 -1.9787
H 2.5020 0.2878 -1.6173
H 0.1992 -0.6259 2.4915
C -0.2793 -0.3066 1.5631
H -0.8759 1.4823 -1.3204
C 2.0099 -0.1078 0.4573
H -0.3316 0.7827 1.5952
Cl 0.8663 2.8713 0.5111
C 2.3023 0.8492 -0.7010
C -0.0562 -0.4260 -0.9667
H -1.4872 -2.0030 -1.0453
C -1.6877 -0.8769 1.4610
H 3.1798 1.4549 -0.4876
H -2.4279 0.6482 0.1470
H -1.6472 -1.9704 1.4952
N 0.0003 0.9895 -1.3265
H -2.2888 -0.5538 2.3118
C 0.5981 -0.7351 0.3868
SMILES: Cl[C@H]1CC[C@H]2CCCC[C@H]2N1

27
C9H16ClN
C 0.5551 -1.0955 1.4781
H -1.2761 -0.5981 0.4854
H -0.0661 1.5106 -2.3370
N -0.4777 1.1157 1.4597
C -0.3021 -0.1178 0.6922
H -1.4908 0.7459 -1.6516
H 0.1426 2.9825 -0.3437
H -1.4787 3.1458 -1.0269
H -2.3808 1.6272 0.6591
H 1.4431 -3.0473 1.2430
C 1.4262 -2.0534 -0.6776
C 0.8017 -2.3701 0.6777
C -0.7930 2.4557 -0.5365
C 0.5675 -1.0615 -1.4552
Cl -1.6039 3.4589 1.8575
C 0.3319 0.2137 -0.6547
C -0.5374 1.2206 -1.3960
H 2.4189 -1.6210 -0.5225
H -0.8386 0.9016 2.3818
H -0.3993 -1.5210 -1.6877
C -1.3721 2.0345 0.7969
H -0.1485 -2.8899 0.5226
H 1.5048 -0.6067 1.7099
H 1.5652 -2.9692 -1.2538
H 1.0363 -0.8129 -2.4095
H 0.0712 -1.3294 2.4298
H 1.3006 0.6810 -0.4409
SMILES: Cl[C@H]1CC[C@@H]2CCCC[C@H]2N1